Geometry and vibrations (computed, isolated molecules, Å, at the energy minimum)

**NCCOc1cnc2c(c1C=O)CCC2, C11H14N2O2**

29
NCCOc1cnc2c(c1C=O)CCC2
C -1.678 -1.022 -0.915
N -1.934 3.771 -1.706
C -0.619 3.486 -2.266
C 1.232 -1.205 1.489
H 1.629 -3.996 1.074
C 0.204 2.716 -1.267
H 1.758 1.815 0.460
H -2.485 4.314 -2.356
H -2.432 2.906 -1.548
C 0.139 0.570 -0.237
H 2.767 -2.394 2.444
C 0.980 -3.539 1.822
C -0.476 -0.691 -0.118
C 0.102 -1.595 0.764
H 0.216 3.241 -0.309
H 0.753 -4.295 2.569
H 1.337 -2.096 3.424
H -1.968 -0.283 -1.674
H 1.226 2.579 -1.626
C 1.267 0.857 0.530
N 1.809 -0.016 1.391
O -2.319 -2.040 -0.762
H -0.110 4.431 -2.459
H -0.588 -3.591 0.260
O -0.423 1.445 -1.109
H -1.143 -2.982 1.799
C 1.683 -2.305 2.409
C -0.285 -3.002 1.122
H -0.642 2.922 -3.205

Harmonic vibrations (cm^-1): 37, 55, 90, 109, 126, 135, 165, 180, 194, 240, 254, 303, 339, 362, 389, 445, 500, 526, 576, 591, 611, 670, 700, 739, 761, 852, 859, 884, 886, 901, 929, 939, 990, 1016, 1023, 1029, 1058, 1090, 1125, 1149, 1156, 1198, 1206, 1224, 1239, 1245, 1269, 1289, 1303, 1330, 1346, 1351, 1355, 1408, 1420, 1431, 1453, 1478, 1488, 1501, 1508, 1510, 1519, 1615, 1636, 1658, 1741, 2998, 3004, 3027, 3037, 3043, 3058, 3084, 3088, 3112, 3118, 3125, 3208, 3516, 3602
Zero-point energy: 632 kJ/mol
Entropy at 298.15 K (vibrations below 60 cm^-1 counted as 60): 493.5 J/(mol K)
Rotational constants (GHz): 1.199, 0.352, 0.280

**NCCOc1nc(CCO)[nH]c1Br, C7H12BrN3O2**

25
NCCOc1nc(CCO)[nH]c1Br
N -2.016 -1.554 0.276
Br -1.140 -2.544 2.801
H -3.099 0.392 -1.786
H -0.330 0.997 -2.091
H -2.097 0.006 -4.021
C 3.004 0.949 1.718
N 2.669 1.461 3.038
C -2.418 -0.446 -1.946
C -1.049 -1.520 1.263
H -0.805 -0.944 -3.280
C -0.107 -0.640 0.809
H 3.564 0.021 1.843
H 3.667 1.659 1.222
O -0.809 1.097 -2.925
O 1.025 -0.311 1.446
N -0.475 -0.137 -0.406
C -1.633 -0.707 -0.704
H 2.026 0.825 3.492
H 2.149 0.325 -0.171
H 1.229 1.590 0.661
C -1.501 -0.115 -3.119
C 1.826 0.687 0.807
H 2.189 2.348 2.958
H -3.021 -1.325 -2.185
H -2.849 -2.114 0.299

Harmonic vibrations (cm^-1): 22, 31, 43, 80, 109, 127, 158, 180, 193, 234, 278, 289, 318, 336, 382, 474, 488, 519, 560, 613, 636, 678, 722, 786, 854, 883, 901, 918, 952, 1020, 1045, 1075, 1091, 1104, 1134, 1148, 1199, 1218, 1228, 1244, 1283, 1308, 1367, 1390, 1397, 1401, 1414, 1422, 1460, 1469, 1488, 1492, 1514, 1515, 1572, 1648, 1669, 3010, 3031, 3037, 3053, 3084, 3084, 3104, 3104, 3500, 3586, 3667, 3707
Zero-point energy: 533 kJ/mol
Entropy at 298.15 K (vibrations below 60 cm^-1 counted as 60): 503.8 J/(mol K)
Rotational constants (GHz): 0.545, 0.408, 0.239

**NCCS(=O)(=O)[C@@](NN)(OC(F)(F)F)S(=O)(=O)[C@@H]1C[C@@H]1CN, C8H17F3N4O5S2**

39
NCCS(=O)(=O)[C@@](NN)(OC(F)(F)F)S(=O)(=O)[C@@H]1C[C@@H]1CN
F 0.022 1.115 3.778
O 0.623 3.031 1.100
O 0.081 -2.183 0.642
H 2.152 0.932 3.234
H 2.276 4.010 -1.076
N 2.403 0.848 2.257
O -0.436 2.019 -0.888
N 3.677 2.995 -2.226
S -0.046 -1.004 -0.169
H -3.578 -4.302 -0.781
H 3.717 2.237 -2.895
H -1.314 -3.541 -0.739
C -0.840 0.380 3.070
C 2.171 1.899 -0.698
H -1.866 0.282 -0.914
O -0.795 0.642 1.753
F -0.578 -0.900 3.353
H 1.468 -0.996 2.004
F -2.059 0.655 3.490
H 3.889 3.842 -2.735
N -3.051 -4.227 -1.641
C 0.409 0.382 0.981
H -3.668 -0.829 0.476
H -1.453 -3.175 -2.445
C 2.340 3.084 -1.644
O 0.762 -0.863 -1.341
C -1.722 -0.727 -0.557
H -3.708 -3.971 -2.366
H -3.237 -1.454 -1.920
C -2.010 -3.216 -1.509
C -2.796 -1.417 0.233
S 0.601 2.010 0.104
H -2.450 -2.094 1.002
N 1.571 -0.077 1.593
H 2.925 1.913 0.083
H 2.182 0.950 -1.232
H 1.531 3.083 -2.377
C -2.543 -1.838 -1.182
H 3.350 0.506 2.180

Harmonic vibrations (cm^-1): 18, 27, 42, 53, 60, 67, 74, 91, 93, 118, 141, 147, 176, 178, 190, 197, 213, 224, 237, 244, 253, 267, 278, 290, 310, 327, 351, 352, 364, 370, 441, 452, 467, 483, 526, 534, 564, 595, 621, 638, 664, 688, 718, 759, 783, 787, 802, 845, 852, 862, 869, 881, 891, 950, 977, 984, 1020, 1028, 1050, 1051, 1086, 1100, 1109, 1113, 1122, 1147, 1150, 1179, 1184, 1200, 1220, 1233, 1244, 1251, 1299, 1313, 1322, 1336, 1346, 1357, 1365, 1373, 1396, 1396, 1432, 1437, 1468, 1489, 1509, 1518, 1530, 1663, 1665, 1690, 3034, 3065, 3088, 3101, 3124, 3141, 3150, 3173, 3209, 3240, 3499, 3500, 3506, 3535, 3586, 3593, 3601
Zero-point energy: 777 kJ/mol
Entropy at 298.15 K (vibrations below 60 cm^-1 counted as 60): 692.1 J/(mol K)
Rotational constants (GHz): 0.313, 0.210, 0.153

**NCCS(=O)(=O)[C@@](NN)(OC(F)(F)F)S(=O)(=O)[C@@H]1C[C@H]1CN, C8H17F3N4O5S2**

39
NCCS(=O)(=O)[C@@](NN)(OC(F)(F)F)S(=O)(=O)[C@@H]1C[C@H]1CN
N 4.080 -2.329 -1.043
H -1.308 -1.970 -2.008
H 1.948 -2.497 -0.886
N -1.428 -1.357 -1.215
H -3.121 2.130 1.109
C 2.856 -2.575 -0.287
C -0.992 2.728 -0.379
H 2.894 -3.576 0.138
H -4.273 2.368 -0.006
O 0.806 -2.849 1.878
O 1.605 1.393 0.376
O 1.393 -0.626 2.832
C -2.442 3.070 -0.573
N -3.302 2.109 0.113
F -2.820 -1.009 1.258
H -1.086 1.045 -1.856
H -0.381 3.411 -2.404
O 1.473 -0.124 -1.581
F -1.465 -1.419 2.860
O -0.878 0.101 1.328
S 0.827 0.587 -0.519
H -0.602 2.819 0.627
H 0.987 3.286 -1.192
C 2.814 -1.558 0.847
S 1.274 -1.500 1.712
C -0.446 1.581 -1.175
C -1.875 -0.465 2.038
H -2.377 -1.420 -0.869
H 3.954 -1.500 -1.612
F -2.444 0.495 2.749
H 3.518 -1.813 1.642
N -0.500 -1.748 -0.226
H 4.253 -3.094 -1.680
C 0.019 -0.709 0.540
H -2.595 4.107 -0.254
C -0.016 3.005 -1.473
H -2.674 3.026 -1.640
H 3.039 -0.547 0.516
H -0.714 -2.576 0.316

Harmonic vibrations (cm^-1): 21, 36, 52, 62, 71, 86, 95, 115, 129, 135, 146, 169, 180, 186, 197, 209, 214, 218, 258, 262, 272, 282, 282, 300, 322, 335, 344, 376, 383, 392, 405, 455, 470, 486, 524, 536, 538, 567, 616, 627, 669, 674, 743, 758, 787, 806, 808, 855, 861, 874, 880, 906, 933, 953, 971, 988, 1022, 1032, 1057, 1059, 1081, 1104, 1106, 1108, 1109, 1136, 1146, 1175, 1177, 1194, 1219, 1242, 1250, 1264, 1284, 1288, 1297, 1317, 1324, 1346, 1359, 1372, 1392, 1399, 1437, 1458, 1461, 1496, 1499, 1518, 1523, 1663, 1664, 1680, 2992, 3057, 3060, 3072, 3112, 3147, 3153, 3172, 3235, 3251, 3498, 3499, 3502, 3521, 3587, 3588, 3604
Zero-point energy: 778 kJ/mol
Entropy at 298.15 K (vibrations below 60 cm^-1 counted as 60): 673.4 J/(mol K)
Rotational constants (GHz): 0.351, 0.239, 0.177

**NCCS(=O)(=O)[C@@](NN)(OC(F)(F)F)S(=O)(=O)[C@H]1C[C@H]1CN, C8H17F3N4O5S2**

39
NCCS(=O)(=O)[C@@](NN)(OC(F)(F)F)S(=O)(=O)[C@H]1C[C@H]1CN
H -3.592 -2.298 2.415
O -1.450 0.486 -0.431
O -0.922 -1.208 -2.158
H 0.880 3.638 0.134
H 1.668 1.804 -2.434
C -0.659 -1.485 1.712
H 1.500 -0.280 -3.752
H -1.174 -0.552 1.894
O 2.747 2.047 -0.379
C -2.839 -2.286 0.516
H -0.363 2.594 -0.610
S 1.547 1.444 0.125
S -0.579 -0.534 -0.942
O 1.938 -0.821 -1.294
N 0.935 1.108 -2.412
H -1.229 3.464 1.481
C -0.447 2.709 1.565
F 3.994 -0.495 -0.503
N 0.441 3.088 2.658
H -1.155 -3.539 1.084
C -0.248 -1.726 0.291
H -3.021 -1.226 0.324
F 3.555 0.159 -2.504
H 0.658 -2.270 0.079
H -0.084 0.102 -3.771
C 1.048 0.304 -1.259
F 3.618 -1.939 -2.038
H 0.036 -1.795 2.475
C 3.269 -0.747 -1.576
H -3.049 -2.825 -0.408
H 1.029 2.305 2.911
H -4.651 -2.819 1.300
H -0.098 3.335 3.476
C 0.300 2.723 0.241
O 1.567 0.651 1.319
N -3.678 -2.851 1.572
C -1.399 -2.502 0.898
H -0.939 1.744 1.692
N 0.845 0.492 -3.690

Harmonic vibrations (cm^-1): 20, 38, 46, 61, 66, 76, 94, 101, 108, 123, 140, 165, 171, 179, 188, 206, 216, 233, 238, 246, 249, 268, 284, 286, 296, 343, 356, 368, 386, 416, 440, 448, 463, 501, 506, 526, 551, 570, 623, 636, 680, 702, 712, 732, 793, 802, 836, 842, 858, 862, 871, 916, 924, 930, 941, 976, 1016, 1042, 1044, 1077, 1088, 1091, 1121, 1123, 1150, 1162, 1173, 1174, 1190, 1209, 1215, 1221, 1231, 1251, 1262, 1276, 1321, 1330, 1336, 1352, 1356, 1372, 1385, 1395, 1423, 1441, 1456, 1493, 1505, 1524, 1535, 1659, 1666, 1702, 3033, 3049, 3083, 3091, 3098, 3149, 3158, 3173, 3221, 3248, 3476, 3503, 3513, 3544, 3591, 3591, 3601
Zero-point energy: 778 kJ/mol
Entropy at 298.15 K (vibrations below 60 cm^-1 counted as 60): 682.4 J/(mol K)
Rotational constants (GHz): 0.320, 0.216, 0.170